## Bond strengths, computed (isolated molecules, 298.15 K, ±0.019 eV)

### OB(O)OCCCl

bond  radicals formed        bond dissociation enthalpy (eV)
B-O   [OH] + O[B]OCCCl       6.588
B-O   O[B]O + [O]CCCl        5.904
C-O   [O]B(O)O + [CH2]CCl    4.169
C-C   [CH2]OB(O)O + [CH2]Cl  3.761
C-Cl  [CH2]COB(O)O + [Cl]    3.688
O-H   [O]B(O)OCCCl + [H]     5.206
C-H   OB(O)O[CH]CCl + [H]    4.103
C-H   OB(O)OC[CH]Cl + [H]    4.300

### OB(O)OCCF

bond  radicals formed       bond dissociation enthalpy (eV)
B-O   [OH] + O[B]OCCF       6.427
B-O   O[B]O + [O]CCF        5.927
C-O   [O]B(O)O + [CH2]CF    4.198
C-C   [CH2]OB(O)O + [CH2]F  3.886
C-F   [CH2]COB(O)O + [F]    4.889
O-H   [O]B(O)OCCF + [H]     5.212
C-H   OB(O)O[CH]CF + [H]    4.154
C-H   OB(O)OC[CH]F + [H]    4.352

### OB(O)OCS

bond  radicals formed     bond dissociation enthalpy (eV)
B-O   [OH] + O[B]OCS      6.476
B-O   O[B]O + [O]CS       5.880
C-O   [O]B(O)O + [CH2]S   3.943
C-S   [CH2]OB(O)O + [SH]  3.183
O-H   [O]B(O)OCS + [H]    4.972
C-H   OB(O)O[CH]S + [H]   4.133
S-H   OB(O)OC[S] + [H]    3.790

### OCCOB(O)O

bond  radicals formed       bond dissociation enthalpy (eV)
C-O   [OH] + [CH2]COB(O)O   4.159
C-C   [CH2]O + [CH2]OB(O)O  3.739
C-O   [CH2]CO + [O]B(O)O    4.257
B-O   [O]CCO + O[B]O        5.905
B-O   O[B]OCCO + [OH]       6.520
O-H   [O]CCOB(O)O + [H]     4.641
C-H   O[CH]COB(O)O + [H]    4.148
C-H   OC[CH]OB(O)O + [H]    4.233
O-H   [O]B(O)OCCO + [H]     5.200

### OCOB(O)O

bond  radicals formed     bond dissociation enthalpy (eV)
C-O   [OH] + [CH2]OB(O)O  4.246
C-O   [CH2]O + [O]B(O)O   4.299
B-O   [O]CO + O[B]O       5.797
B-O   O[B]OCO + [OH]      6.473
O-H   [O]COB(O)O + [H]    4.520
C-H   O[CH]OB(O)O + [H]   4.171
O-H   [O]B(O)OCO + [H]    5.193

### C#CCC(=N)OCCO

bond  radicals formed           bond dissociation enthalpy (eV)
C-C   [C]#C + [CH2]C(=N)OCCO    5.175
C-C   C#C[CH2] + N=[C]OCCO      3.658
C-O   C#CC[C]=N + [O]CCO        4.416
C-O   C#CCC(=N)[O] + [CH2]CO    3.681
C-C   C#CCC(=N)O[CH2] + [CH2]O  3.833
C-O   C#CCC(=N)OC[CH2] + [OH]   4.188
C-H   [C]#CCC(=N)OCCO + [H]     5.805
C-H   C#C[CH]C(=N)OCCO + [H]    3.716
N-H   C#CCC(=[N])OCCO + [H]     4.425
C-H   C#CCC(=N)O[CH]CO + [H]    4.329
C-H   C#CCC(=N)OC[CH]O + [H]    3.933
O-H   C#CCC(=N)OCC[O] + [H]     4.661